Bond dissociation enthalpy by substituent (computed, isolated molecules, 298.15 K, from a machine-learned potential, ±0.02 eV)

| substituent | molecule | product | bond dissociation enthalpy (eV) |
| --- | --- | --- | --- |
| acetyl | COc1ccc2cccc(C(C)=O)c2c1 | COc1ccc2cc[c]c(C(C)=O)c2c1 + [H] | 4.793 |
| aminomethyl | COc1ccc2cccc(CN)c2c1 | COc1ccc2cc[c]c(CN)c2c1 + [H] | 4.874 |
| cyclopropyl | COc1ccc2cccc(C3CC3)c2c1 | COc1ccc2cc[c]c(C3CC3)c2c1 + [H] | 4.878 |
| methyl | COc1ccc2cccc(C)c2c1 | COc1ccc2cc[c]c(C)c2c1 + [H] | 4.878 |
| vinyl | C=Cc1cccc2ccc(OC)cc12 | C=Cc1[c]ccc2ccc(OC)cc12 + [H] | 4.884 |
| methoxycarbonyl | COC(=O)c1cccc2ccc(OC)cc12 | COC(=O)c1[c]ccc2ccc(OC)cc12 + [H] | 4.886 |
| methylthio | COc1ccc2cccc(SC)c2c1 | COc1ccc2cc[c]c(SC)c2c1 + [H] | 4.904 |
| amino | COc1ccc2cccc(N)c2c1 | COc1ccc2cc[c]c(N)c2c1 + [H] | 4.909 |
| hydroxy | COc1ccc2cccc(O)c2c1 | COc1ccc2cc[c]c(O)c2c1 + [H] | 4.920 |
| ethynyl | C#Cc1cccc2ccc(OC)cc12 | C#Cc1[c]ccc2ccc(OC)cc12 + [H] | 4.936 |
| cyano | COc1ccc2cccc(C#N)c2c1 | COc1ccc2cc[c]c(C#N)c2c1 + [H] | 4.958 |
| methylsulfonyl | COc1ccc2cccc(S(C)(=O)=O)c2c1 | COc1ccc2cc[c]c(S(C)(=O)=O)c2c1 + [H] | 4.965 |

| substituent | molecule | product | bond dissociation enthalpy (eV) |
| --- | --- | --- | --- |
| H | CC(=O)N(C)CN | [CH2]N(CN)C(C)=O + [H] | 3.956 |
| hydroxymethyl | CN(CN)C(=O)CCO | [CH2]N(CN)C(=O)CCO + [H] | 3.957 |
| aminomethyl | CN(CN)C(=O)CCN | [CH2]N(CN)C(=O)CCN + [H] | 3.959 |
| vinyl | C=CCC(=O)N(C)CN | [CH2]N(CN)C(=O)CC=C + [H] | 3.976 |
| trifluoromethyl | CN(CN)C(=O)CC(F)(F)F | [CH2]N(CN)C(=O)CC(F)(F)F + [H] | 4.006 |
| ethynyl | C#CCC(=O)N(C)CN | C#CCC(=O)N([CH2])CN + [H] | 4.009 |
| carbamoyl | CN(CN)C(=O)CC(N)=O | [CH2]N(CN)C(=O)CC(N)=O + [H] | 4.011 |
| cyano | CN(CN)C(=O)CC#N | [CH2]N(CN)C(=O)CC#N + [H] | 4.029 |
| methylthio | CSCC(=O)N(C)CN | [CH2]N(CN)C(=O)CSC + [H] | 4.031 |
| benzyl | CN(CN)C(=O)CCc1ccccc1 | [CH2]N(CN)C(=O)CCc1ccccc1 + [H] | 4.043 |
| methoxy | COCC(=O)N(C)CN | [CH2]N(CN)C(=O)COC + [H] | 4.057 |
| acetamido | CC(=O)NCC(=O)N(C)CN | [CH2]N(CN)C(=O)CNC(C)=O + [H] | 4.083 |

| substituent | molecule | product | bond dissociation enthalpy (eV) |
| --- | --- | --- | --- |
| H | NCC(=O)NCO | [NH]C(=O)CN + [CH2]O | 4.317 |
| phenyl | NC(C(=O)NCO)c1ccccc1 | [NH]C(=O)C(N)c1ccccc1 + [CH2]O | 4.320 |
| methyl | CC(N)C(=O)NCO | CC(N)C([NH])=O + [CH2]O | 4.340 |
| acetoxy | CC(=O)OC(N)C(=O)NCO | CC(=O)OC(N)C([NH])=O + [CH2]O | 4.343 |
| cyclopropyl | NC(C(=O)NCO)C1CC1 | [NH]C(=O)C(N)C1CC1 + [CH2]O | 4.357 |
| mercapto | NC(S)C(=O)NCO | [NH]C(=O)C(N)S + [CH2]O | 4.367 |
| methylsulfonyl | CS(=O)(=O)C(N)C(=O)NCO | CS(=O)(=O)C(N)C([NH])=O + [CH2]O | 4.368 |
| acetyl | CC(=O)C(N)C(=O)NCO | CC(=O)C(N)C([NH])=O + [CH2]O | 4.373 |
| aminomethyl | NCC(N)C(=O)NCO | [NH]C(=O)C(N)CN + [CH2]O | 4.378 |
| dimethylamino | CN(C)C(N)C(=O)NCO | CN(C)C(N)C([NH])=O + [CH2]O | 4.383 |
| hydroxy | NC(O)C(=O)NCO | [NH]C(=O)C(N)O + [CH2]O | 4.412 |
| 2-hydroxyethyl | NC(CCO)C(=O)NCO | [NH]C(=O)C(N)CCO + [CH2]O | 4.425 |